Bond lengths and angles, computed (isolated molecules, atoms numbered as in the SMILES, hydrogens last):

CP(C)c1ccc2c(c1)O[C@@]1(CN)[C@H](F)CCC[C@@]1(C)C2:

bond	length (Å)
C1-P2	1.834
P2-C3	1.841
P2-C4	1.827
C4:C5	1.403
C5:C6	1.383
C6:C7	1.398
C7:C8	1.389
C8:C9	1.397
C8-O10	1.365
O10-C11	1.443
C11-C12	1.538
C12-N13	1.453
C11-C14	1.533
C14-F15	1.399
C14-C16	1.512
C16-C17	1.522
C17-C18	1.523
C18-C19	1.537
C19-C20	1.532
C19-C21	1.533
C9:C4	1.390
C19-C11	1.549
C21-C7	1.500

angle	value (degrees)
C1-P2-C3	98.8
C1-P2-C4	101.7
C3-P2-C4	99.1
P2-C4-C5	117.9
P2-C4-C9	123.6
C5-C4-C9	118.4
C4-C5-C6	120.4
C5-C6-C7	121.6
C6-C7-C8	117.7
C6-C7-C21	122.1
C8-C7-C21	120.3
C7-C8-C9	121.4
C7-C8-O10	122.8
C9-C8-O10	115.8

CP(C)c1ccc2c(c1)O[C@@]1(CN)[C@H](F)CCC[C@]1(C)C2:

bond	length (Å)
C1-P2	1.838
P2-C3	1.839
P2-C4	1.833
C4:C5	1.402
C5:C6	1.384
C6:C7	1.398
C7:C8	1.394
C8:C9	1.397
C8-O10	1.366
O10-C11	1.432
C11-C12	1.554
C12-N13	1.452
C11-C14	1.525
C14-F15	1.398
C14-C16	1.518
C16-C17	1.527
C17-C18	1.526
C18-C19	1.530
C19-C20	1.536
C19-C21	1.531
C9:C4	1.390
C19-C11	1.553
C21-C7	1.506

angle	value (degrees)
C1-P2-C3	98.8
C1-P2-C4	100.8
C3-P2-C4	100.0
P2-C4-C5	123.7
P2-C4-C9	117.7
C5-C4-C9	118.6
C4-C5-C6	120.2
C5-C6-C7	121.7
C6-C7-C8	117.7
C6-C7-C21	121.3
C8-C7-C21	120.9
C7-C8-C9	120.9
C7-C8-O10	122.8
C9-C8-O10	116.3

C/C=C/COP(=O)(O)O:

bond	length (Å)
C1-C2	1.494
C2=C3	1.336
C3-C4	1.495
C4-O5	1.446
O5-P6	1.582
P6=O7	1.458
P6-O8	1.579
P6-O9	1.571

angle	value (degrees)
C1-C2-C3	124.7
C2-C3-C4	122.5
C3-C4-O5	111.5
C4-O5-P6	117.0
O5-P6-O7	113.9
O5-P6-O8	106.0
O5-P6-O9	102.6
O7-P6-O8	116.5
O7-P6-O9	116.9
O8-P6-O9	99.0